# Conformers (computed, gas phase, atoms numbered as in the SMILES, hydrogens last, machine-learned potential, ±0.1 kcal/mol)

## NC(=O)c1scc2c1SCC2

| conformer | shape | energy above the lowest (kcal/mol) |
| --- | --- | --- |
| 1 | H12-N1-C2-O3 162°; N1-C2-C4-S5 173° | 0.00 |
| 2 | H12-N1-C2-O3 160°; N1-C2-C4-S5 -9° | 1.00 |

## CC(=O)N(C(C)=O)c1c[nH]nc1NN

| conformer | shape | energy above the lowest (kcal/mol) |
| --- | --- | --- |
| 1 | C1-C2-N4-C5 9°; C2-N4-C5-C6 162°; C2-N4-C8-C9 116°; N11-C12-N13-N14 -8°; C12-N13-N14-H24 -29° | 0.00 |
| 2 | C1-C2-N4-C5 177°; C2-N4-C5-C6 8°; C2-N4-C8-C9 -101°; N11-C12-N13-N14 -15°; C12-N13-N14-H24 -29° | 0.19 |
| 3 | C1-C2-N4-C5 -172°; C2-N4-C5-C6 -6°; C2-N4-C8-C9 107°; N11-C12-N13-N14 140°; C12-N13-N14-H24 159° | 1.35 |
| 4 | C1-C2-N4-C5 -4°; C2-N4-C5-C6 178°; C2-N4-C8-C9 92°; N11-C12-N13-N14 123°; C12-N13-N14-H24 -91° | 2.79 |

## CC(=O)N[C@H]1CC[C@H]([S@@](C)=O)CC1

| conformer | shape | energy above the lowest (kcal/mol) |
| --- | --- | --- |
| 1 | C1-C2-N4-C5 178°; C2-N4-C5-C6 160°; C7-C8-S9-C10 177°; N4 on C5 equatorial; S9 on C8 equatorial | 0.00 |
| 2 | C1-C2-N4-C5 178°; C2-N4-C5-C6 159°; C7-C8-S9-C10 -62°; N4 on C5 equatorial; S9 on C8 equatorial | 0.02 |
| 3 | C1-C2-N4-C5 180°; C2-N4-C5-C6 78°; C7-C8-S9-C10 173°; N4 on C5 equatorial; S9 on C8 equatorial | 0.05 |
| 4 | C1-C2-N4-C5 -177°; C2-N4-C5-C6 -63°; C7-C8-S9-C10 74°; N4 on C5 equatorial; S9 on C8 equatorial | 0.94 |
| 5 | C1-C2-N4-C5 12°; C2-N4-C5-C6 87°; C7-C8-S9-C10 73°; N4 on C5 equatorial; S9 on C8 equatorial | 2.40 |